## Isomers, calculated (isolated molecules, 298.15 K, machine-learned potential, ±1.2 kJ/mol)

### C4H9NO

{"isomer": "CCN(C)C=O", "enthalpy_above_the_lowest_of_these_kj_per_mol": 0.0}
{"isomer": "CNCC(C)=O", "enthalpy_above_the_lowest_of_these_kj_per_mol": 44.0}
{"isomer": "C=CCNCO", "enthalpy_above_the_lowest_of_these_kj_per_mol": 105.2}
{"isomer": "CC[C@@H](C)N=O", "enthalpy_above_the_lowest_of_these_kj_per_mol": 209.1}
{"isomer": "CCCCN=O", "enthalpy_above_the_lowest_of_these_kj_per_mol": 221.9}

### C10H19BrS

{"isomer": "CC(C)(C)[C@@H]1C[C@@H](Br)CC[C@@H]1S", "enthalpy_above_the_lowest_of_these_kj_per_mol": 0.0}
{"isomer": "CC(C)(C)[C@@H]1C[C@H](Br)CC[C@@H]1S", "enthalpy_above_the_lowest_of_these_kj_per_mol": 1.7}
{"isomer": "CC(C)(C)[C@@H]1C[C@H](Br)CC[C@H]1S", "enthalpy_above_the_lowest_of_these_kj_per_mol": 9.5}
{"isomer": "CC(C)(C)[C@@H]1C[C@@H](Br)CC[C@H]1S", "enthalpy_above_the_lowest_of_these_kj_per_mol": 11.1}

### C11H20BN3O5S2

{"isomer": "COB(O)[C@@H]1Cc2nsnc2[C@H](S(N)(=O)=O)[C@]1(O)C(C)(C)C", "enthalpy_above_the_lowest_of_these_kj_per_mol": 0.0}
{"isomer": "COB(O)[C@@H]1Cc2nsnc2[C@H](S(N)(=O)=O)[C@@]1(O)C(C)(C)C", "enthalpy_above_the_lowest_of_these_kj_per_mol": 4.6}
{"isomer": "COB(O)[C@@H]1Cc2nsnc2[C@@H](S(N)(=O)=O)[C@@]1(O)C(C)(C)C", "enthalpy_above_the_lowest_of_these_kj_per_mol": 19.2}